**Enthalpies of isomers (calculated, isolated molecules, 298.15 K, ±1 kJ/mol)**

**C7H11NO3S**

isomer: relative enthalpy (kJ/mol)
CSCOC(=O)/C=C\NC(C)=O: 0
CSCOC(=O)/C=C/NC(C)=O: 19

**C11H12ClNO**

CC(=O)C[C@@H]1N[C@@H]1c1ccc(Cl)cc1: 0
CC(=O)C[C@@H]1N[C@H]1c1ccc(Cl)cc1: 8

**C15H21N6O2P**

CP(C)c1n[nH]c(N)c1[C@@H](C(=O)c1cnccn1)[C@@H]1CNCOC1: 0
CP(C)c1n[nH]c(N)c1[C@@H](C(=O)c1cnccn1)[C@H]1CNCOC1: 12

**C12H17N3O**

N#C[C@@H]1CN[C@@H]2[C@H]1CCC[C@]2(C#N)CCO: 0
N#C[C@@H]1CN[C@@H]2[C@@H]1CCC[C@@]2(C#N)CCO: 4
N#C[C@@H]1CN[C@@H]2[C@@H]1CCC[C@]2(C#N)CCO: 7
N#C[C@@H]1CN[C@@H]2[C@H]1CCC[C@@]2(C#N)CCO: 16